Proton affinities (calculated, isolated molecules, 298.15 K, ±2 kJ/mol):

**C=C(C)CC(O)(C#N)SC**

ion formed: atom | proton affinity (kJ/mol)
C=C(C)CC(O)(C#N)[SH+]C: S | 807.7
C=C(C)CC(O)(C#[NH+])SC: N | 801.3

**FC(F)(F)Oc1ccn[nH]1**

FC(F)(F)Oc1cc[nH+][nH]1: N | 876.6
FC(F)(F)[OH+]c1ccn[nH]1: O | 633.6